Calculated positions (Å) and forces (eV/Å, ±0.009), distorted molecules. Atoms in the order of the SMILES, hydrogens last

## COC[C@@H](O)/C=C\C#N

Energy above the relaxed shape: 5.238 eV

18
positions, forces
C 0.897 2.630 -0.113 4.501 2.654 -0.726
O -0.090 1.726 0.069 -1.524 2.110 0.494
C 0.315 0.465 -0.120 -3.470 -0.349 -9.736
C -1.008 -0.371 -0.327 4.196 -1.316 7.558
O -1.973 0.159 -1.021 -1.489 -12.162 -2.109
C -0.587 -1.853 -0.615 -0.102 5.226 7.720
C -0.136 -2.696 0.298 0.329 -2.805 -2.753
C 0.173 -2.541 1.609 1.848 5.160 12.319
N 0.391 -2.099 2.850 -1.646 -3.819 -9.897
H 1.469 2.683 -1.133 -1.276 -1.063 1.293
H 1.716 2.578 0.645 -0.269 -0.883 -0.350
H 0.747 3.706 0.012 -1.823 -0.240 0.101
H 0.956 0.103 0.507 3.597 -2.277 3.967
H 0.799 0.390 -1.298 -0.480 0.292 2.855
H -1.268 -0.328 0.812 -0.359 -0.610 -1.352
H -2.037 0.969 -1.097 -0.248 12.412 -0.677
H -0.834 -1.933 -1.501 -1.724 -2.606 -8.681
H 0.077 -3.714 -0.052 -0.060 0.276 -0.027

## COC[C@@H]1CC[C@@H](C2CCC2)C1

Energy above the relaxed shape: 6.430 eV

32
positions, forces
C -1.238 -4.667 -0.606 1.521 -5.068 1.244
O -0.723 -3.606 -0.039 2.938 0.437 3.593
C -1.050 -2.504 -0.674 0.086 5.166 5.974
C -0.243 -1.170 -0.073 -9.442 -3.408 0.901
C -0.894 -1.005 1.373 1.467 3.855 -2.590
C -0.418 0.472 1.702 3.035 -3.407 -6.670
C -0.241 1.160 0.166 -5.130 -0.150 3.010
C 1.007 1.843 0.004 1.253 -7.712 -0.721
C 1.185 2.654 -1.135 -0.017 3.614 -7.403
C 2.154 3.554 -0.348 -0.521 4.481 -1.407
C 1.421 2.912 0.794 2.088 4.079 8.798
C -0.680 0.000 -0.837 0.164 1.908 7.133
H -0.905 -4.865 -1.596 -0.190 0.167 -1.261
H -0.859 -5.560 -0.008 -0.235 0.784 -0.727
H -2.242 -4.715 -0.405 -3.007 -0.086 -0.535
H -0.781 -2.554 -1.562 2.501 -0.525 -8.606
H -2.091 -2.355 -0.684 -1.748 0.704 0.387
H 0.697 -1.429 0.003 4.991 -0.766 0.092
H -0.405 -1.677 1.971 0.234 -1.888 1.902
H -1.987 -0.956 1.330 0.327 -0.757 0.075
H -1.007 0.906 2.317 -4.242 3.383 3.694
H 0.542 0.518 2.112 1.634 -0.359 0.738
H -1.006 1.994 0.216 0.305 -0.759 -0.540
H 1.787 0.900 -0.019 -0.927 2.356 0.060
H 0.238 3.320 -1.542 1.895 -1.670 1.591
H 1.571 2.266 -2.120 -0.313 -0.133 0.992
H 3.232 3.415 -0.407 -0.202 -0.640 -0.090
H 2.025 4.801 -0.593 0.189 -3.447 1.014
H 0.544 3.553 1.214 1.269 -0.993 -1.004
H 2.097 2.717 1.865 -1.810 0.294 -2.885
H -0.210 0.099 -1.643 4.083 0.881 -6.864
H -1.682 0.110 -1.069 -2.194 -0.339 0.101